# Conformers (computed, gas phase, atoms numbered as in the SMILES, hydrogens last, machine-learned potential, ±0.1 kcal/mol)

## Cc1ccc2c(/C(=N/O)Nc3c[nH]nn3)cc(C(C)(C)C)cc2c1

| conformer | shape | ΔE (kcal/mol) |
| --- | --- | --- |
| 1 | C5-C6-C7-N8 -69°; C7-N8-O9-H30 178°; C6-C7-N10-C11 -19°; C7-N10-C11-C12 -5°; C16-C17-C18-C19 -180° | 0.00 |
| 2 | C5-C6-C7-N8 116°; C7-N8-O9-H30 178°; C6-C7-N10-C11 -17°; C7-N10-C11-C12 -3°; C16-C17-C18-C19 0° | 0.16 |
| 3 | C5-C6-C7-N8 -73°; C7-N8-O9-H30 177°; C6-C7-N10-C11 -16°; C7-N10-C11-C12 -5°; C16-C17-C18-C19 -1° | 0.92 |

## Cc1ccc2c(/C(=N\O)Nc3c[nH]nn3)cc(C(C)(C)C)cc2c1

| conformer | shape | ΔE (kcal/mol) |
| --- | --- | --- |
| 1 | C5-C6-C7-N8 -110°; C7-N8-O9-H30 177°; C6-C7-N10-C11 -177°; C7-N10-C11-C12 -2°; C16-C17-C18-C19 179° | 0.00 |
| 2 | C5-C6-C7-N8 -113°; C7-N8-O9-H30 178°; C6-C7-N10-C11 -178°; C7-N10-C11-C12 -2°; C16-C17-C18-C19 -117° | 0.88 |
| 3 | C5-C6-C7-N8 -117°; C7-N8-O9-H30 177°; C6-C7-N10-C11 35°; C7-N10-C11-C12 -23°; C16-C17-C18-C19 0° | 2.55 |

## COc1cccc([C@H]2CO2)c1

| conformer | shape | ΔE (kcal/mol) |
| --- | --- | --- |
| 1 | C1-O2-C3-C4 179°; C6-C7-C8-C9 128° | 0.00 |
| 2 | C1-O2-C3-C4 0°; C6-C7-C8-C9 -50° | 0.43 |
| 3 | C1-O2-C3-C4 2°; C6-C7-C8-C9 129° | 0.46 |
| 4 | C1-O2-C3-C4 -180°; C6-C7-C8-C9 -51° | 0.58 |

## CC(C)[C@H](Br)CC[N+](=O)[O-]

| conformer | shape | ΔE (kcal/mol) |
| --- | --- | --- |
| 1 | C1-C2-C4-Br5 64°; C2-C4-C6-C7 -170°; C4-C6-C7-N8 66°; C6-C7-N8-O9 -162° | 0.00 |
| 2 | C1-C2-C4-Br5 71°; C2-C4-C6-C7 -170°; C4-C6-C7-N8 65°; C6-C7-N8-O9 28° | 0.44 |
| 3 | C1-C2-C4-Br5 -62°; C2-C4-C6-C7 -170°; C4-C6-C7-N8 175°; C6-C7-N8-O9 -87° | 1.07 |
| 4 | C1-C2-C4-Br5 -164°; C2-C4-C6-C7 -172°; C4-C6-C7-N8 176°; C6-C7-N8-O9 -85° | 1.51 |
| 5 | C1-C2-C4-Br5 -64°; C2-C4-C6-C7 57°; C4-C6-C7-N8 -176°; C6-C7-N8-O9 87° | 1.64 |

## C=C(O)/C=C\OC(C)=O

| conformer | shape | ΔE (kcal/mol) |
| --- | --- | --- |
| 1 | C1-C2-O3-H12 180°; C1-C2-C4-C5 -180°; C4-C5-O6-C7 180°; C5-O6-C7-C8 -180° | 0.00 |
| 2 | C1-C2-O3-H12 0°; C1-C2-C4-C5 -3°; C4-C5-O6-C7 -178°; C5-O6-C7-C8 -179° | 2.28 |
| 3 | C1-C2-O3-H12 0°; C1-C2-C4-C5 -180°; C4-C5-O6-C7 -179°; C5-O6-C7-C8 -179° | 2.73 |
| 4 | C1-C2-O3-H12 165°; C1-C2-C4-C5 -26°; C4-C5-O6-C7 -176°; C5-O6-C7-C8 -179° | 4.31 |

17
C=C(O)/C=C\OC(C)=O conformer 1, 0.00 kcal/mol
C -3.3405 -0.3846 0.7015
C -2.0534 -0.2744 0.3454
O -1.6617 -0.6981 -0.8884
C -1.0644 0.2912 1.2567
C 0.2429 0.4745 1.0593
O 0.8408 0.1091 -0.1369
C 2.1876 0.3377 -0.2604
C 2.6630 -0.1125 -1.6040
O 2.8476 0.8285 0.6078
H -3.6580 -0.0524 1.6760
H -4.0658 -0.8030 0.0220
H -0.7173 -0.5497 -0.9844
H -1.4423 0.6053 2.2184
H 0.9138 0.9035 1.7844
H 2.1206 0.4215 -2.3815
H 3.7261 0.0782 -1.6905
H 2.4610 -1.1748 -1.7255

17
C=C(O)/C=C\OC(C)=O conformer 2, 2.28 kcal/mol
C 1.0154 1.3588 1.3599
C 0.3054 0.4992 2.1027
O 0.2466 0.5764 3.4706
C -0.5008 -0.6275 1.6429
C -0.7557 -1.0254 0.3955
O -0.2342 -0.3689 -0.6928
C -0.5946 -0.8345 -1.9284
C 0.0728 -0.0220 -2.9921
O -1.3377 -1.7581 -2.0979
H 1.5721 2.1578 1.8303
H 1.0431 1.2683 0.2899
H 0.7853 1.3178 3.7562
H -0.9574 -1.2128 2.4274
H -1.3763 -1.8750 0.1608
H -0.2369 1.0173 -2.9023
H 1.1517 -0.0600 -2.8567
H -0.1990 -0.4113 -3.9661

17
C=C(O)/C=C\OC(C)=O conformer 3, 2.73 kcal/mol
C 0.7844 -2.9957 1.3428
C 0.5634 -1.7774 0.8269
O 1.5355 -0.8306 0.7023
C -0.7541 -1.3749 0.3587
C -1.1483 -0.2190 -0.1829
O -0.2938 0.8315 -0.3960
C -0.8335 1.9617 -0.9367
C 0.2338 2.9924 -1.1234
O -1.9937 2.0809 -1.2160
H -0.0226 -3.7056 1.4175
H 1.7632 -3.2927 1.6922
H 2.3540 -1.2010 1.0416
H -1.5261 -2.1223 0.4671
H -2.1676 -0.0417 -0.4875
H 0.7572 3.1534 -0.1841
H -0.2124 3.9145 -1.4767
H 0.9606 2.6265 -1.8461

17
C=C(O)/C=C\OC(C)=O conformer 4, 4.31 kcal/mol
C -2.2488 -0.3877 -0.1276
C -1.6471 -1.3191 0.6174
O -2.3008 -2.5080 0.8366
C -0.3512 -1.1974 1.2872
C 0.6838 -0.4209 0.9587
O 0.6291 0.4273 -0.1179
C 1.7725 1.1186 -0.4181
C 1.5351 2.0071 -1.5971
O 2.7926 1.0104 0.1999
H -1.7856 0.5707 -0.2781
H -3.2124 -0.5931 -0.5671
H -1.6778 -3.1510 1.1782
H -0.1977 -1.8228 2.1582
H 1.6124 -0.4062 1.5067
H 0.8088 2.7719 -1.3278
H 2.4691 2.4712 -1.8909
H 1.1180 1.4291 -2.4183

## CC(C)C[C@](N)(C#N)CO

| conformer | shape | ΔE (kcal/mol) |
| --- | --- | --- |
| 1 | C1-C2-C4-C5 -142°; C2-C4-C5-N6 -177°; C4-C5-N6-H20 -46°; C4-C5-C9-O10 -59°; C5-C9-O10-H24 -47°; hydrogen bond O10-H···N6 2.29 Å | 0.00 |
| 2 | C1-C2-C4-C5 -176°; C2-C4-C5-N6 45°; C4-C5-N6-H20 166°; C4-C5-C9-O10 -179°; C5-C9-O10-H24 -72° | 1.23 |
| 3 | C1-C2-C4-C5 70°; C2-C4-C5-N6 -67°; C4-C5-N6-H20 -158°; C4-C5-C9-O10 -75°; C5-C9-O10-H24 -41°; hydrogen bond O10-H···N6 2.17 Å | 2.21 |
| 4 | C1-C2-C4-C5 80°; C2-C4-C5-N6 -170°; C4-C5-N6-H20 -163°; C4-C5-C9-O10 -57°; C5-C9-O10-H24 -48°; hydrogen bond O10-H···N6 2.29 Å | 2.69 |
| 5 | C1-C2-C4-C5 -176°; C2-C4-C5-N6 45°; C4-C5-N6-H20 64°; C4-C5-C9-O10 -64°; C5-C9-O10-H24 -161° | 2.85 |